## Computed heats of reaction (isolated molecules, 298.15 K, ±3 kJ/mol)

| reaction | type | ΔH (kJ/mol) | Gibbs energy of reaction (kJ/mol) |
| --- | --- | --- | --- |
| ON=Cc1ccc(C(F)(F)F)cc1 + ClCl (chlorine) = ON=Cc1ccc(C(F)(F)F)cc1Cl + Cl (hydrogen chloride) | chlorination of the aromatic ring | -115 | -112 |